**Computed torsional energies of C[S@@](=O)[C@@H]1CCN1 (gas phase, the rest relaxed at each angle, atoms numbered as in the SMILES, hydrogens last, ±0.4 kJ/mol)**

{"c1_s2_c4_c5_angle_degrees": -150, "energy_kj_per_mol": 13.2}
{"c1_s2_c4_c5_angle_degrees": -120, "energy_kj_per_mol": 13.3}
{"c1_s2_c4_c5_angle_degrees": -90, "energy_kj_per_mol": 2.5}
{"c1_s2_c4_c5_angle_degrees": -60, "energy_kj_per_mol": 3.3}
{"c1_s2_c4_c5_angle_degrees": -30, "energy_kj_per_mol": 14.5}
{"c1_s2_c4_c5_angle_degrees": 0, "energy_kj_per_mol": 14.7}
{"c1_s2_c4_c5_angle_degrees": 30, "energy_kj_per_mol": 11.5}
{"c1_s2_c4_c5_angle_degrees": 60, "energy_kj_per_mol": 11.0}
{"c1_s2_c4_c5_angle_degrees": 90, "energy_kj_per_mol": 22.7}
{"c1_s2_c4_c5_angle_degrees": 120, "energy_kj_per_mol": 25.6}
{"c1_s2_c4_c5_angle_degrees": 150, "energy_kj_per_mol": 13.8}
{"c1_s2_c4_c5_angle_degrees": 180, "energy_kj_per_mol": 5.7}